Conformers (calculated, gas phase, atoms numbered as in the SMILES, hydrogens last, from a machine-learned potential, ±0.004 eV):

CCOC[C@@H]1CCCC[C@@]1(SCc1c[nH]nn1)B(O)O

conformer  shape                                                                                                                                                                                      relative energy (eV)
1          C1-C2-O3-C4 177°; C2-O3-C4-C5 -85°; O3-C4-C5-C6 -64°; C9-C10-S11-C12 47°; C10-S11-C12-C13 64°; C4 on C5 equatorial; S11 on C10 axial; B18 on C10 equatorial                                0.000
2          C1-C2-O3-C4 -180°; C2-O3-C4-C5 -168°; O3-C4-C5-C6 -139°; C9-C10-S11-C12 -178°; C10-S11-C12-C13 -175°; C4 on C5 axial; S11 on C10 equatorial; B18 on C10 axial                              0.049
3          C1-C2-O3-C4 73°; C2-O3-C4-C5 175°; O3-C4-C5-C6 -60°; C9-C10-S11-C12 78°; C10-S11-C12-C13 87°; C4 on C5 axial; S11 on C10 equatorial; B18 on C10 axial                                      0.114
4          C1-C2-O3-C4 71°; C2-O3-C4-C5 176°; O3-C4-C5-C6 -60°; C9-C10-S11-C12 160°; C10-S11-C12-C13 -93°; C4 on C5 axial; S11 on C10 equatorial; B18 on C10 axial; hydrogen bond O19-H···N17 2.19 Å  0.169
5          C1-C2-O3-C4 -180°; C2-O3-C4-C5 -73°; O3-C4-C5-C6 -43°; C9-C10-S11-C12 -178°; C10-S11-C12-C13 92°; C4 on C5 axial; S11 on C10 equatorial; B18 on C10 axial                                  0.212

CCOC[C@@H]1CCCC[C@]1(SCc1c[nH]nn1)B(O)O

conformer  shape                                                                                                                                                        relative energy (eV)
1          C1-C2-O3-C4 -174°; C2-O3-C4-C5 75°; O3-C4-C5-C6 176°; C9-C10-S11-C12 -70°; C10-S11-C12-C13 -119°; hydrogen bond O20-H···O3 1.74 Å                            0.000
2          C1-C2-O3-C4 73°; C2-O3-C4-C5 173°; O3-C4-C5-C6 -71°; C9-C10-S11-C12 -43°; C10-S11-C12-C13 88°; C4 on C5 equatorial; S11 on C10 equatorial; B18 on C10 axial  0.137
3          C1-C2-O3-C4 -75°; C2-O3-C4-C5 172°; O3-C4-C5-C6 72°; C9-C10-S11-C12 55°; C10-S11-C12-C13 -89°; C4 on C5 equatorial; S11 on C10 equatorial; B18 on C10 axial  0.179
4          C1-C2-O3-C4 -73°; C2-O3-C4-C5 -172°; O3-C4-C5-C6 -138°; C9-C10-S11-C12 -176°; C10-S11-C12-C13 -93°; hydrogen bond O20-H···O3 1.73 Å                          0.229
5          C1-C2-O3-C4 73°; C2-O3-C4-C5 168°; O3-C4-C5-C6 63°; C9-C10-S11-C12 -69°; C10-S11-C12-C13 135°                                                                0.239